Geometry and vibrations, calculated (isolated molecules, Å, at the energy minimum)

**CC(=O)O/C=C/[N+](=O)[O-], C4H5NO4**

Harmonic vibrations (cm^-1): 41, 75, 94, 110, 142, 271, 290, 322, 453, 549, 588, 668, 733, 747, 848, 895, 988, 1014, 1028, 1072, 1191, 1226, 1261, 1298, 1401, 1413, 1479, 1486, 1585, 1717, 1848, 3069, 3144, 3190, 3240, 3274
Zero-point energy: 61.1 kcal/mol
Entropy at 298.15 K (vibrations below 60 cm^-1 counted as 60): 401.0 J/(mol K)
Rotational constants (GHz): 5.662, 0.683, 0.611

14
CC(=O)O/C=C/[N+](=O)[O-] C4H5NO4
C -1.439 0.531 -0.575
C -1.986 0.518 -1.963
O 3.472 -1.159 1.959
N 2.346 -0.677 1.975
H 2.249 -0.994 -0.126
H -1.999 -0.503 -2.340
O -1.968 0.947 0.410
C 0.453 -0.089 0.636
C 1.676 -0.606 0.697
O -0.172 -0.028 -0.568
H -1.337 1.101 -2.613
H -2.986 0.933 -1.958
H -0.080 0.289 1.495
O 1.771 -0.265 2.972

**CC(=O)O/C=C\[N+](=O)[O-], C4H5NO4**

Harmonic vibrations (cm^-1): 28, 43, 86, 118, 139, 249, 345, 398, 431, 589, 602, 669, 734, 768, 816, 919, 977, 988, 1016, 1073, 1128, 1226, 1280, 1366, 1412, 1418, 1477, 1484, 1582, 1722, 1844, 3070, 3145, 3190, 3213, 3276
Zero-point energy: 61.2 kcal/mol
Entropy at 298.15 K (vibrations below 60 cm^-1 counted as 60): 400.6 J/(mol K)
Rotational constants (GHz): 4.707, 0.815, 0.698

14
CC(=O)O/C=C\[N+](=O)[O-] C4H5NO4
H 0.549 1.326 -2.406
N 1.330 -0.111 2.359
H 0.245 -1.919 2.424
O 1.599 0.907 1.738
O 1.788 -0.410 3.457
C -0.519 1.264 -2.212
C -0.806 0.052 -1.392
O -1.555 -0.842 -1.649
H -0.803 2.151 -1.651
H -1.075 1.209 -3.141
C -0.212 -0.944 0.618
C 0.406 -1.063 1.793
H -0.890 -1.718 0.289
O -0.057 0.097 -0.227